**Conformers (calculated, gas phase, atoms numbered as in the SMILES, hydrogens last, ±0.1 kcal/mol)**

O/N=C/[C@]12CN[C@@H](C(F)(F)F)C[C@H]1N2:

conformer: shape, energy above the lowest (kcal/mol)
1: H15-O1-N2-C3 -178°; N2-C3-C4-C5 -144°; N6-C7-C8-F9 -63°, 0.00
2: H15-O1-N2-C3 178°; N2-C3-C4-C5 141°; N6-C7-C8-F9 58°, 1.90
3: H15-O1-N2-C3 179°; N2-C3-C4-C5 7°; N6-C7-C8-F9 -63°, 2.94
4: H15-O1-N2-C3 -178°; N2-C3-C4-C5 -148°; N6-C7-C8-F9 -177°; hydrogen bond N14-H···N2 2.28 Å, 3.44

O/N=C\[C@]12CN[C@H](C(F)(F)F)C[C@H]1N2:

1: H15-O1-N2-C3 179°; N2-C3-C4-C5 65°; N6-C7-C8-F9 64°, 0.00
2: H15-O1-N2-C3 179°; N2-C3-C4-C5 -170°; N6-C7-C8-F9 63°; hydrogen bond N14-H···O1 2.11 Å, 0.56
3: H15-O1-N2-C3 179°; N2-C3-C4-C5 74°; N6-C7-C8-F9 -75°, 1.00
4: H15-O1-N2-C3 -180°; N2-C3-C4-C5 -48°; N6-C7-C8-F9 62°, 1.23

O/N=C/[C@]12COCC[C@H]1C2:

1: H11-O1-N2-C3 179°; N2-C3-C4-C5 139°, 0.00
2: H11-O1-N2-C3 -179°; N2-C3-C4-C5 -145°, 0.35
3: H11-O1-N2-C3 178°; N2-C3-C4-C5 163°, 1.11
4: H11-O1-N2-C3 -178°; N2-C3-C4-C5 -153°, 3.26

O/N=C\[C@]12COCC[C@H]1C2:

1: H11-O1-N2-C3 180°; N2-C3-C4-C5 74°, 0.00
2: H11-O1-N2-C3 -179°; N2-C3-C4-C5 -70°, 0.69
3: H11-O1-N2-C3 -180°; N2-C3-C4-C5 -178°, 0.92
4: H11-O1-N2-C3 -180°; N2-C3-C4-C5 62°, 1.73
5: H11-O1-N2-C3 180°; N2-C3-C4-C5 -177°, 1.94

O/N=C/[C@H]1[C@H](B(O)O)O[C@H]2CCCN[C@H]3CCN[C@]132:

1: H20-O1-N2-C3 177°; N2-C3-C4-C5 141°; C4-C5-B6-O7 -112°; C5-B6-O7-H24 -3°; C5-B6-O8-H25 -178°; hydrogen bond O7-H···O9 2.15 Å, 0.00
2: H20-O1-N2-C3 -176°; N2-C3-C4-C5 -19°; C4-C5-B6-O7 -122°; C5-B6-O7-H24 -1°; C5-B6-O8-H25 -179°; hydrogen bond O7-H···O9 2.12 Å, 0.38
3: H20-O1-N2-C3 177°; N2-C3-C4-C5 130°; C4-C5-B6-O7 -117°; C5-B6-O7-H24 -3°; C5-B6-O8-H25 -180°; hydrogen bond O7-H···O9 2.14 Å, 2.15
4: H20-O1-N2-C3 3°; N2-C3-C4-C5 143°; C4-C5-B6-O7 -113°; C5-B6-O7-H24 -2°; C5-B6-O8-H25 -178°; hydrogen bond O7-H···O9 2.16 Å, 4.96
5: H20-O1-N2-C3 -177°; N2-C3-C4-C5 -28°; C4-C5-B6-O7 -37°; C5-B6-O7-H24 -174°; C5-B6-O8-H25 176°, 9.35

O/N=C/[C@H]1[C@H](B(O)O)O[C@H]2CCCN[C@@H]3CCN[C@]312:

1: H20-O1-N2-C3 177°; N2-C3-C4-C5 132°; C4-C5-B6-O7 67°; C5-B6-O7-H24 -178°; C5-B6-O8-H25 -3°; hydrogen bond O8-H···O9 2.14 Å, 0.00
2: H20-O1-N2-C3 178°; N2-C3-C4-C5 18°; C4-C5-B6-O7 -113°; C5-B6-O7-H24 -3°; C5-B6-O8-H25 1°; hydrogen bond O7-H···O9 2.21 Å; hydrogen bond O8-H···N2 2.13 Å, 0.48
3: H20-O1-N2-C3 -179°; N2-C3-C4-C5 116°; C4-C5-B6-O7 -125°; C5-B6-O7-H24 0°; C5-B6-O8-H25 -3°; hydrogen bond O7-H···O9 2.20 Å, 1.34
4: H20-O1-N2-C3 179°; N2-C3-C4-C5 1°; C4-C5-B6-O7 146°; C5-B6-O7-H24 178°; C5-B6-O8-H25 -177°, 10.37